Calculated effects of one substituent (gas phase, 298.15 K, from a machine-learned potential, ±2 kJ/mol)

Bond dissociation enthalpy:

substituent,molecule,product,bond dissociation enthalpy (kJ/mol)
cyclopropyl,COCNc1cccc(C2CC2)c1,[CH2]OC + [NH]c1cccc(C2CC2)c1,305.5
methyl,COCNc1cccc(C)c1,[CH2]OC + Cc1cccc([NH])c1,308.5
aminomethyl,COCNc1cccc(CN)c1,[CH2]OC + [NH]c1cccc(CN)c1,308.8
tert-butyl,COCNc1cccc(C(C)(C)C)c1,[CH2]OC + CC(C)(C)c1cccc([NH])c1,308.9
ethyl,CCc1cccc(NCOC)c1,CCc1cccc([NH])c1 + [CH2]OC,309.3
H,COCNc1ccccc1,[CH2]OC + [NH]c1ccccc1,309.4
hydroxymethyl,COCNc1cccc(CO)c1,[CH2]OC + [NH]c1cccc(CO)c1,310.5
vinyl,C=Cc1cccc(NCOC)c1,C=Cc1cccc([NH])c1 + [CH2]OC,310.6
acetamido,COCNc1cccc(NC(C)=O)c1,[CH2]OC + CC(=O)Nc1cccc([NH])c1,310.6
phenyl,COCNc1cccc(-c2ccccc2)c1,[CH2]OC + [NH]c1cccc(-c2ccccc2)c1,311.6
mercapto,COCNc1cccc(S)c1,[CH2]OC + [NH]c1cccc(S)c1,312.3
acetoxy,COCNc1cccc(OC(C)=O)c1,[CH2]OC + CC(=O)Oc1cccc([NH])c1,312.6
ethynyl,C#Cc1cccc(NCOC)c1,C#Cc1cccc([NH])c1 + [CH2]OC,312.9
carbamoyl,COCNc1cccc(C(N)=O)c1,[CH2]OC + [NH]c1cccc(C(N)=O)c1,313.7
chloro,COCNc1cccc(Cl)c1,[CH2]OC + [NH]c1cccc(Cl)c1,313.7
acetyl,COCNc1cccc(C(C)=O)c1,[CH2]OC + CC(=O)c1cccc([NH])c1,313.8
fluoro,COCNc1cccc(F)c1,[CH2]OC + [NH]c1cccc(F)c1,313.8
carboxy,COCNc1cccc(C(=O)O)c1,[CH2]OC + [NH]c1cccc(C(=O)O)c1,315.4
trifluoromethyl,COCNc1cccc(C(F)(F)F)c1,[CH2]OC + [NH]c1cccc(C(F)(F)F)c1,316.4
methylsulfonyl,COCNc1cccc(S(C)(=O)=O)c1,[CH2]OC + CS(=O)(=O)c1cccc([NH])c1,318.8

Deprotonation enthalpy:

substituent,molecule,product,deprotonation enthalpy (kJ/mol)
methylsulfonyl,CC(=O)C(N)C(=O)OCS(C)(=O)=O,CC(=O)C([NH-])C(=O)OCS(C)(=O)=O,1533.0
nitro,CC(=O)C(N)C(=O)OC[N+](=O)[O-],CC(=O)C([NH-])C(=O)OC[N+](=O)[O-],1540.9
cyano,CC(=O)C(N)C(=O)OCC#N,CC(=O)C([NH-])C(=O)OCC#N,1549.2
trifluoromethyl,CC(=O)C(N)C(=O)OCC(F)(F)F,CC(=O)C([NH-])C(=O)OCC(F)(F)F,1554.1
acetyl,CC(=O)COC(=O)C(N)C(C)=O,CC(=O)COC(=O)C([NH-])C(C)=O,1555.3
formyl,CC(=O)C(N)C(=O)OCC=O,CC(=O)C([NH-])C(=O)OCC=O,1555.5
chloro,CC(=O)C(N)C(=O)OCCl,CC(=O)C([NH-])C(=O)OCCl,1558.8
methoxy,COCOC(=O)C(N)C(C)=O,COCOC(=O)C([NH-])C(C)=O,1562.8
acetamido,CC(=O)NCOC(=O)C(N)C(C)=O,CC(=O)NCOC(=O)C([NH-])C(C)=O,1564.4
acetoxy,CC(=O)OCOC(=O)C(N)C(C)=O,CC(=O)OCOC(=O)C([NH-])C(C)=O,1565.0
hydroxy,CC(=O)C(N)C(=O)OCO,CC(=O)C([NH-])C(=O)OCO,1566.2
hydroxymethyl,CC(=O)C(N)C(=O)OCCO,CC(=O)C([NH-])C(=O)OCCO,1566.5
benzyl,CC(=O)C(N)C(=O)OCCc1ccccc1,CC(=O)C([NH-])C(=O)OCCc1ccccc1,1566.6
dimethylamino,CC(=O)C(N)C(=O)OCN(C)C,CC(=O)C([NH-])C(=O)OCN(C)C,1567.7
mercapto,CC(=O)C(N)C(=O)OCS,CC(=O)C([NH-])C(=O)OCS,1567.9
ethynyl,C#CCOC(=O)C(N)C(C)=O,C#CCOC(=O)C([NH-])C(C)=O,1574.1
aminomethyl,CC(=O)C(N)C(=O)OCCN,CC(=O)C([NH-])C(=O)OCCN,1575.6
isopropyl,CC(=O)C(N)C(=O)OCC(C)C,CC(=O)C([NH-])C(=O)OCC(C)C,1577.2
H,COC(=O)C(N)C(C)=O,COC(=O)C([NH-])C(C)=O,1580.8
methyl,CCOC(=O)C(N)C(C)=O,CCOC(=O)C([NH-])C(C)=O,1585.3

Proton affinity:

substituent,molecule,product,proton affinity (kJ/mol)
cyano,CC(=O)ONCC#N,CC(=O)O[NH2+]CC#N,823.4
fluoro,CC(=O)ONCF,CC(=O)O[NH2+]CF,830.9
cyanomethyl,CC(=O)ONCCC#N,CC(=O)O[NH2+]CCC#N,863.0
4-nitrophenyl,CC(=O)ONCc1ccc([N+](=O)[O-])cc1,CC(=O)O[NH2+]Cc1ccc([N+](=O)[O-])cc1,873.7
ethynyl,C#CCNOC(C)=O,C#CC[NH2+]OC(C)=O,875.8
methoxy,COCNOC(C)=O,COC[NH2+]OC(C)=O,876.1
carboxy,CC(=O)ONCC(=O)O,CC(=O)O[NH2+]CC(=O)O,877.0
4-(trifluoromethyl)phenyl,CC(=O)ONCc1ccc(C(F)(F)F)cc1,CC(=O)O[NH2+]Cc1ccc(C(F)(F)F)cc1,884.9
methylsulfinyl,CC(=O)ONCS(C)=O,CC(=O)O[NH2+]CS(C)=O,890.1
oxiranyl,CC(=O)ONCC1CO1,CC(=O)O[NH2+]CC1CO1,893.9
carbamoyl,CC(=O)ONCC(N)=O,CC(=O)O[NH2+]CC(N)=O,895.5
2-furyl,CC(=O)ONCc1ccco1,CC(=O)O[NH2+]Cc1ccco1,895.8
isopropenyl,C=C(C)CNOC(C)=O,C=C(C)C[NH2+]OC(C)=O,897.5
2-thienyl,CC(=O)ONCc1cccs1,CC(=O)O[NH2+]Cc1cccs1,899.9
ethyl,CCCNOC(C)=O,CCC[NH2+]OC(C)=O,900.9
cyclopropyl,CC(=O)ONCC1CC1,CC(=O)O[NH2+]CC1CC1,906.5
phenyl,CC(=O)ONCc1ccccc1,CC(=O)O[NH2+]Cc1ccccc1,907.5
allyl,C=CCCNOC(C)=O,C=CCC[NH2+]OC(C)=O,910.7
tert-butyl,CC(=O)ONCC(C)(C)C,CC(=O)O[NH2+]CC(C)(C)C,911.2
aminomethyl,CC(=O)ONCCN,CC(=O)O[NH2+]CCN,928.1